Electron affinities of radicals (computed, isolated molecules, 298.15 K, from a machine-learned potential, ±1.9 kJ/mol)

radical: anion; electron affinity (kJ/mol)
[CH2]C(=O)OCSCC: [CH2-]C(=O)OCSCC; 206
CCSC[S]: CCSC[S-]; 227
CCS[CH]S(C)(=O)=O: CCS[CH-]S(C)(=O)=O; 219
[CH2]S(=O)(=O)CSCC: [CH2-]S(=O)(=O)CSCC; 231